## Computed vibrations (gas phase, harmonic)

### C[S@](=O)/C=C/[C@@H](O)CCl, C5H9ClO2S

Vibrational wavenumbers, cm⁻¹: 45, 74, 87, 125, 172, 210, 226, 258, 308, 339, 379, 385, 482, 497, 617, 694, 758, 783, 823, 874, 951, 971, 978, 1000, 1057, 1118, 1149, 1181, 1221, 1261, 1284, 1311, 1330, 1378, 1426, 1454, 1472, 1476, 1687, 3002, 3045, 3095, 3153, 3160, 3161, 3167, 3200, 3811
Zero-point energy: 362.7 kJ/mol
Entropy at 298.15 K (vibrations below 60 cm^-1 counted as 60): 434.4 J/(mol K)
Rotational constants (GHz): 3.148, 0.412, 0.400

### COC(=O)[C@H](O)[C@H](NO)c1cccnc1, C9H12N2O4

Vibrational wavenumbers, cm⁻¹: 33, 46, 66, 96, 102, 126, 157, 159, 192, 234, 246, 286, 325, 346, 367, 388, 406, 420, 458, 541, 596, 626, 664, 725, 735, 792, 809, 830, 915, 944, 950, 973, 987, 1004, 1029, 1043, 1044, 1066, 1133, 1149, 1176, 1186, 1215, 1221, 1232, 1249, 1271, 1295, 1307, 1326, 1371, 1384, 1391, 1450, 1459, 1485, 1497, 1506, 1508, 1521, 1620, 1643, 1788, 3068, 3071, 3091, 3154, 3174, 3179, 3186, 3186, 3208, 3471, 3732, 3840
Zero-point energy: 565.1 kJ/mol
Entropy at 298.15 K (vibrations below 60 cm^-1 counted as 60): 507.4 J/(mol K)
Rotational constants (GHz): 0.674, 0.569, 0.403

### COC(=O)[C@H](O)[C@@H](NO)c1cccnc1, C9H12N2O4

Vibrational wavenumbers, cm⁻¹: 30, 54, 90, 94, 112, 133, 155, 168, 190, 230, 280, 285, 310, 328, 366, 378, 403, 464, 471, 516, 617, 623, 667, 725, 738, 779, 817, 869, 903, 929, 956, 976, 983, 1007, 1033, 1046, 1052, 1064, 1136, 1150, 1178, 1185, 1218, 1223, 1225, 1269, 1275, 1291, 1317, 1336, 1366, 1381, 1389, 1456, 1458, 1486, 1497, 1507, 1509, 1520, 1620, 1643, 1792, 3009, 3070, 3076, 3155, 3174, 3185, 3186, 3196, 3208, 3462, 3711, 3837
Zero-point energy: 565.4 kJ/mol
Entropy at 298.15 K (vibrations below 60 cm^-1 counted as 60): 503.5 J/(mol K)
Rotational constants (GHz): 1.295, 0.331, 0.317

### Cc1ccc2cccc(Br)c2c1, C11H9Br

Vibrational wavenumbers, cm⁻¹: 86, 96, 146, 148, 197, 283, 294, 320, 414, 439, 469, 500, 523, 545, 638, 669, 713, 758, 789, 829, 838, 896, 897, 918, 979, 987, 989, 1031, 1067, 1076, 1159, 1166, 1190, 1227, 1254, 1281, 1352, 1397, 1406, 1419, 1464, 1483, 1492, 1504, 1546, 1607, 1642, 1678, 3038, 3101, 3131, 3170, 3180, 3188, 3197, 3199, 3213
Zero-point energy: 432.0 kJ/mol
Entropy at 298.15 K (vibrations below 60 cm^-1 counted as 60): 420.6 J/(mol K)
Rotational constants (GHz): 0.977, 0.553, 0.354

### CC(=O)[C@H]1CC[C@@H](C(F)(F)F)C[C@H]1C(C)(C)C, C13H21F3O

Vibrational wavenumbers, cm⁻¹: 26, 50, 56, 59, 115, 116, 154, 177, 185, 214, 242, 244, 258, 275, 281, 295, 306, 328, 342, 379, 386, 408, 458, 461, 478, 505, 528, 569, 590, 625, 680, 692, 774, 802, 823, 870, 892, 926, 947, 948, 949, 953, 959, 994, 1016, 1030, 1046, 1052, 1083, 1114, 1119, 1147, 1152, 1167, 1191, 1208, 1225, 1249, 1260, 1277, 1287, 1308, 1327, 1331, 1353, 1357, 1378, 1386, 1390, 1400, 1402, 1408, 1426, 1434, 1439, 1470, 1484, 1487, 1488, 1491, 1494, 1498, 1508, 1515, 1517, 1526, 1764, 2964, 3023, 3025, 3030, 3032, 3036, 3038, 3059, 3067, 3070, 3078, 3097, 3102, 3104, 3107, 3110, 3113, 3118, 3127, 3135, 3162
Zero-point energy: 856.0 kJ/mol
Entropy at 298.15 K (vibrations below 60 cm^-1 counted as 60): 560.9 J/(mol K)
Rotational constants (GHz): 0.676, 0.327, 0.267